Computed isomers (isolated molecules, 298.15 K, ±1.1 kJ/mol)

C11H18ClNOS2:

isomer: enthalpy above the lowest of these (kJ/mol)
- OC[C@H](Cl)S[C@H]1CC[C@H]2SC[C@H]3CCN[C@@]321: 62.6
- OC[C@H](Cl)S[C@H]1CC[C@H]2SC[C@H]3CCN[C@]321: 46.9
- OC[C@H](Cl)S[C@H]1CC[C@H]2SC[C@@H]3CCN[C@]321: 205.2
- OC[C@H](Cl)S[C@H]1CC[C@H]2SC[C@@H]3CCN[C@@]321: 0.0

C15H31N2PS2:

- CN(C)[C@H]1CCCC[C@@H](SCC[P@](C)[C@@H]2CNCS2)C1: 5.8
- CN(C)[C@H]1CCCC[C@H](SCC[P@](C)[C@@H]2CNCS2)C1: 4.8
- CN(C)[C@H]1CCCC[C@H](SCC[P@](C)[C@H]2CNCS2)C1: 0.0
- CN(C)[C@H]1CCCC[C@H](SCC[P@@](C)[C@H]2CNCS2)C1: 2.1

C7H14N2O5S:

- CS(=O)(=O)[C@H]1NCC[C@H]2O[C@@H](N)O[C@@H]2O1: 5.3
- CS(=O)(=O)[C@H]1NCC[C@H]2O[C@@H](N)O[C@H]2O1: 0.0
- CS(=O)(=O)[C@H]1NCC[C@@H]2O[C@H](N)O[C@H]2O1: 9.1
- CS(=O)(=O)[C@H]1NCC[C@@H]2O[C@H](N)O[C@@H]2O1: 1.3

C12H19NSi:

- Cc1ccc(C/N=C/[Si](C)(C)C)cc1: 0.0
- Cc1ccc(C/N=C\[Si](C)(C)C)cc1: 13.1